**Tautomeric equilibria (computed, gas phase, 298.15 K, ±0.018 eV)**

tautomer A: tautomer B; ΔH (A to B) (eV); ΔG (A to B) (eV)
S=C1CC=C(Br)O1: Sc1ccc(Br)o1; -0.206; -0.222
C=Cc1ccnc(=N)[nH]1: C=Cc1ccnc(N)n1; -0.753; -0.735
C=Cc1cc[nH]c(=N)n1: C=Cc1ccnc(N)n1; -0.739; -0.727
CC=NC(O)=C[SiH3]: CC=NC(=O)C[SiH3]; -0.557; -0.583
NC=CF: N=CCF; -0.025; -0.020
CC(C)(Cl)C=C(N)O: CC(C)(Cl)CC(N)=O; -0.941; -0.954
CC(C)(Cl)CC(=N)O: CC(C)(Cl)CC(N)=O; -0.539; -0.546
C=C(O)CC1CN1OC: CON1CC1CC(C)=O; -0.436; -0.489
CON1CC1C=C(C)O: CON1CC1CC(C)=O; -0.272; -0.306
NC(O)=CC(S)C(=O)O: NC(=O)CC(S)C(=O)O; -0.884; -0.922
NC(=O)CC(S)=C(O)O: NC(=O)CC(S)C(=O)O; -0.787; -0.813
N=C(O)CC(S)C(=O)O: NC(=O)CC(S)C(=O)O; -0.587; -0.601
N=C(O)C=C(S)C(O)O: NC(=O)CC(S)C(=O)O; -1.615; -1.637